Computed positions (bohr), molecules relaxed and distorted. Atoms in the order of the SMILES, hydrogens last

COC(=O)[C@@H](C=O)/C=C/Oc1ccccc1:

Relaxed:
C1: at (4.858, -8.418, -1.365)
O2: at (2.698, -6.865, -0.833)
C3: at (2.833, -5.601, 1.347)
O4: at (4.575, -5.736, 2.808)
C5: at (0.530, -3.960, 1.768)
C6: at (-0.533, -4.477, 4.391)
O7: at (-2.738, -4.895, 4.763)
C8: at (1.288, -1.226, 1.625)
C9: at (0.095, 0.376, 0.098)
O10: at (0.872, 2.818, -0.143)
C11: at (-0.931, 4.563, -0.828)
C12: at (-3.464, 4.305, -0.188)
C13: at (-5.164, 6.176, -0.920)
C14: at (-4.339, 8.285, -2.246)
C15: at (-1.787, 8.530, -2.840)
C16: at (-0.074, 6.671, -2.140)
H17: at (5.093, -9.830, 0.107)
H18: at (6.548, -7.259, -1.472)
H19: at (4.460, -9.300, -3.167)
H20: at (-0.925, -4.392, 0.384)
H21: at (0.853, -4.399, 5.942)
H22: at (2.839, -0.586, 2.794)
H23: at (-1.472, -0.181, -1.096)
H24: at (-4.101, 2.696, 0.895)
H25: at (-7.135, 5.984, -0.429)
H26: at (-5.667, 9.732, -2.801)
H27: at (-1.126, 10.170, -3.863)
H28: at (1.911, 6.821, -2.590)

0.1455 hartree higher:
C1: at (4.972, -8.458, -1.413)
O2: at (2.688, -7.014, -1.036)
C3: at (2.833, -5.793, 1.411)
O4: at (4.515, -5.739, 2.716)
C5: at (0.628, -3.823, 1.745)
C6: at (-0.544, -4.648, 4.556)
O7: at (-2.982, -4.817, 4.484)
C8: at (1.329, -1.125, 1.616)
C9: at (0.135, 0.641, 0.289)
O10: at (0.855, 2.953, -0.231)
C11: at (-0.983, 4.533, -0.892)
C12: at (-3.426, 4.019, -0.325)
C13: at (-5.081, 6.333, -0.916)
C14: at (-4.369, 8.227, -2.389)
C15: at (-1.744, 8.682, -2.762)
C16: at (-0.022, 6.718, -1.900)
H17: at (5.265, -9.873, -0.005)
H18: at (6.415, -7.177, -1.443)
H19: at (4.620, -9.464, -3.042)
H20: at (-0.955, -4.085, 0.240)
H21: at (0.957, -4.328, 5.852)
H22: at (2.878, -0.735, 2.891)
H23: at (-1.586, -0.227, -0.972)
H24: at (-4.258, 2.675, 0.898)
H25: at (-7.118, 6.236, -0.456)
H26: at (-5.574, 10.025, -2.847)
H27: at (-1.036, 10.040, -3.960)
H28: at (1.977, 6.745, -2.647)

SC[C@@H](Br)Oc1ccccc1:

0.0075 hartree higher:
S1: at (-1.992, -6.809, 0.592)
C2: at (-2.375, -4.543, 3.128)
C3: at (-2.180, -1.865, 2.178)
Br4: at (-3.216, 0.645, 5.289)
O5: at (0.268, -1.437, 1.412)
C6: at (0.780, 0.596, -0.129)
C7: at (-0.968, 2.445, -0.775)
C8: at (-0.216, 4.396, -2.376)
C9: at (2.230, 4.512, -3.307)
C10: at (3.962, 2.652, -2.625)
C11: at (3.247, 0.696, -1.038)
H12: at (0.370, -6.139, -0.006)
H13: at (-4.250, -4.864, 3.896)
H14: at (-0.990, -4.858, 4.613)
H15: at (-3.549, -1.457, 0.701)
H16: at (-2.865, 2.423, -0.031)
H17: at (-1.570, 5.843, -2.874)
H18: at (2.788, 6.036, -4.544)
H19: at (5.878, 2.722, -3.332)
H20: at (4.561, -0.767, -0.487)

Relaxed:
S1: at (-1.992, -6.809, 0.592)
C2: at (-2.375, -4.543, 3.128)
C3: at (-2.180, -1.865, 2.178)
Br4: at (-3.123, 0.418, 5.005)
O5: at (0.268, -1.437, 1.412)
C6: at (0.780, 0.596, -0.129)
C7: at (-0.968, 2.445, -0.775)
C8: at (-0.216, 4.396, -2.376)
C9: at (2.230, 4.512, -3.307)
C10: at (3.962, 2.652, -2.625)
C11: at (3.247, 0.696, -1.038)
H12: at (0.370, -6.139, -0.006)
H13: at (-4.250, -4.864, 3.896)
H14: at (-0.990, -4.858, 4.613)
H15: at (-3.549, -1.457, 0.701)
H16: at (-2.865, 2.423, -0.031)
H17: at (-1.570, 5.843, -2.874)
H18: at (2.788, 6.036, -4.544)
H19: at (5.878, 2.722, -3.332)
H20: at (4.561, -0.767, -0.487)

O=C(O)C1CCCCC1:

0.0536 hartree higher:
O1: at (-2.940, -1.522, -4.737)
C2: at (-0.876, -0.925, -4.328)
O3: at (1.135, -0.491, -5.897)
C4: at (0.174, -0.784, -1.609)
C5: at (0.902, 1.972, -0.977)
C6: at (1.832, 2.104, 1.591)
C7: at (-0.085, 1.075, 3.730)
C8: at (-0.702, -1.680, 3.054)
C9: at (-1.674, -1.953, 0.265)
H10: at (0.354, -0.643, -7.443)
H11: at (2.202, -1.849, -1.487)
H12: at (2.135, 2.741, -2.346)
H13: at (-0.876, 3.023, -1.150)
H14: at (2.197, 4.134, 2.373)
H15: at (3.572, 1.266, 1.942)
H16: at (-1.738, 2.204, 3.608)
H17: at (0.597, 1.151, 5.541)
H18: at (1.019, -2.839, 3.097)
H19: at (-2.022, -2.438, 4.395)
H20: at (-3.375, -1.007, 0.219)
H21: at (-1.873, -3.837, -0.060)

Relaxed:
O1: at (-2.868, -1.458, -4.826)
C2: at (-0.734, -0.964, -4.216)
O3: at (1.084, -0.436, -5.933)
C4: at (0.252, -0.799, -1.552)
C5: at (0.844, 1.969, -0.899)
C6: at (1.809, 2.192, 1.805)
C7: at (-0.064, 1.063, 3.678)
C8: at (-0.639, -1.684, 3.022)
C9: at (-1.617, -1.927, 0.324)
H10: at (0.276, -0.530, -7.566)
H11: at (2.029, -1.853, -1.495)
H12: at (2.220, 2.719, -2.233)
H13: at (-0.888, 3.077, -1.106)
H14: at (2.175, 4.172, 2.252)
H15: at (3.613, 1.197, 1.964)
H16: at (-1.821, 2.154, 3.622)
H17: at (0.672, 1.204, 5.599)
H18: at (1.084, -2.807, 3.234)
H19: at (-2.020, -2.462, 4.339)
H20: at (-3.416, -0.931, 0.138)
H21: at (-1.986, -3.897, -0.149)

CC(=O)N/C=C/C(F)F:

Relaxed:
C1: at (5.170, -2.611, -0.923)
C2: at (3.487, -0.424, -0.233)
O3: at (4.287, 1.665, 0.255)
N4: at (0.935, -0.952, -0.243)
C5: at (-0.865, 0.875, 0.278)
C6: at (-3.351, 0.463, 0.291)
C7: at (-5.124, 2.540, 0.877)
F8: at (-6.771, 2.908, -1.072)
F9: at (-6.574, 1.946, 2.921)
H10: at (6.848, -2.538, 0.254)
H11: at (5.755, -2.390, -2.884)
H12: at (4.245, -4.434, -0.708)
H13: at (0.365, -2.717, -0.646)
H14: at (-0.052, 2.703, 0.684)
H15: at (-4.176, -1.365, -0.114)
H16: at (-4.179, 4.327, 1.262)

0.0986 hartree higher:
C1: at (5.187, -2.643, -0.564)
C2: at (3.336, -0.172, -0.199)
O3: at (4.346, 1.766, 0.272)
N4: at (1.053, -1.017, -0.205)
C5: at (-0.920, 0.768, 0.015)
C6: at (-3.257, 0.662, 0.314)
C7: at (-5.261, 2.501, 0.953)
F8: at (-6.909, 2.959, -1.229)
F9: at (-6.495, 1.831, 3.147)
H10: at (6.910, -2.749, 0.460)
H11: at (5.737, -2.419, -2.705)
H12: at (4.251, -4.442, -0.627)
H13: at (0.221, -2.756, -0.503)
H14: at (0.058, 2.340, 0.930)
H15: at (-4.200, -1.352, -0.135)
H16: at (-4.268, 4.303, 1.206)

CP(C)(=O)[C@@H]1CCC[C@H]1C=O:

Relaxed:
C1: at (-4.830, 0.445, 2.512)
P2: at (-2.115, 1.970, 1.139)
C3: at (-3.292, 3.522, -1.653)
O4: at (-0.751, 3.666, 2.892)
C5: at (-0.174, -0.583, -0.035)
C6: at (0.735, -2.379, 2.065)
C7: at (3.255, -3.364, 1.061)
C8: at (4.474, -0.984, -0.018)
C9: at (2.256, 0.428, -1.297)
C10: at (2.280, 0.032, -4.116)
O11: at (0.535, -0.758, -5.355)
H12: at (-4.230, -0.624, 4.165)
H13: at (-5.736, -0.821, 1.166)
H14: at (-6.173, 1.884, 3.116)
H15: at (-4.642, 4.969, -1.092)
H16: at (-1.725, 4.434, -2.622)
H17: at (-4.186, 2.183, -2.933)
H18: at (-1.253, -1.628, -1.454)
H19: at (-0.628, -3.871, 2.457)
H20: at (1.055, -1.319, 3.806)
H21: at (2.919, -4.737, -0.443)
H22: at (4.407, -4.266, 2.505)
H23: at (6.020, -1.368, -1.327)
H24: at (5.218, 0.172, 1.513)
H25: at (2.497, 2.463, -1.005)
H26: at (4.082, 0.536, -5.046)

0.0185 hartree higher:
C1: at (-4.865, 0.405, 2.550)
P2: at (-2.168, 1.967, 1.122)
C3: at (-3.341, 3.541, -1.563)
O4: at (-0.710, 3.658, 3.013)
C5: at (-0.108, -0.604, -0.048)
C6: at (0.734, -2.394, 2.036)
C7: at (3.287, -3.333, 1.070)
C8: at (4.521, -0.897, -0.086)
C9: at (2.258, 0.473, -1.273)
C10: at (2.266, 0.021, -4.108)
O11: at (0.579, -0.814, -5.307)
H12: at (-4.239, -0.654, 4.202)
H13: at (-5.708, -0.842, 1.127)
H14: at (-6.185, 1.880, 3.132)
H15: at (-4.656, 4.954, -1.093)
H16: at (-1.694, 4.476, -2.609)
H17: at (-4.165, 2.168, -2.949)
H18: at (-1.215, -1.599, -1.437)
H19: at (-0.607, -3.896, 2.437)
H20: at (1.042, -1.284, 3.834)
H21: at (2.946, -4.759, -0.436)
H22: at (4.389, -4.297, 2.515)
H23: at (5.978, -1.348, -1.306)
H24: at (5.233, 0.211, 1.574)
H25: at (2.516, 2.447, -0.975)
H26: at (4.055, 0.545, -5.077)

NC(=O)c1cc(OC(F)(F)F)n[nH]1:

Relaxed:
N1: at (-5.176, 0.504, -2.300)
C2: at (-3.332, 2.268, -2.393)
O3: at (-3.558, 4.301, -3.448)
C4: at (-0.928, 1.601, -1.130)
C5: at (-0.047, -0.470, 0.204)
C6: at (2.427, 0.244, 0.840)
O7: at (4.259, -1.020, 2.165)
C8: at (3.700, -3.348, 3.028)
F9: at (3.125, -4.951, 1.170)
F10: at (5.703, -4.205, 4.225)
F11: at (1.750, -3.340, 4.625)
N12: at (3.051, 2.514, 0.005)
N13: at (0.966, 3.294, -1.189)
H14: at (-4.968, -1.114, -1.341)
H15: at (-6.851, 0.921, -3.081)
H16: at (-1.013, -2.199, 0.643)
H17: at (0.885, 4.999, -2.022)

0.1079 hartree higher:
N1: at (-5.213, 0.664, -2.243)
C2: at (-3.363, 2.036, -2.319)
O3: at (-3.598, 4.234, -3.423)
C4: at (-1.056, 1.426, -1.168)
C5: at (0.014, -0.448, 0.128)
C6: at (2.593, 0.320, 0.528)
O7: at (4.240, -1.091, 1.960)
C8: at (3.623, -3.408, 3.086)
F9: at (3.069, -5.075, 1.008)
F10: at (5.830, -4.303, 4.352)
F11: at (1.584, -3.349, 4.516)
N12: at (3.151, 2.492, -0.198)
N13: at (1.184, 3.290, -1.144)
H14: at (-4.938, -1.048, -1.404)
H15: at (-6.888, 1.000, -2.934)
H16: at (-1.014, -2.153, 0.726)
H17: at (0.999, 4.937, -1.956)